Isomers of C15H23F2N5O2 (calculated, gas phase, 298.15 K, from a machine-learned potential, ±1.4 kJ/mol):

isomer: ΔH relative to the lowest isomer listed (kJ/mol)
CCO[C@@]1(CCCc2nccnn2)CNC[C@](/C=N\O)(C(F)F)C1: 18
CCO[C@@]1(CCCc2nccnn2)CNC[C@](/C=N/O)(C(F)F)C1: 12
CCO[C@@]1(CCCc2nccnn2)CNC[C@@](/C=N\O)(C(F)F)C1: 4
CCO[C@@]1(CCCc2nccnn2)CNC[C@@](/C=N/O)(C(F)F)C1: 0